# Calculated electron affinities of radicals (isolated molecules, 298.15 K, ±2 kJ/mol)

{"radical": "[S]CNCCl", "anion": "[S-]CNCCl", "electron_affinity_kj_per_mol": 232}
{"radical": "[S]CNCS", "anion": "[S-]CNCS", "electron_affinity_kj_per_mol": 227}
{"radical": "[C]#CCCNOC(C)=O", "anion": "[C-]#CCCNOC(C)=O", "electron_affinity_kj_per_mol": 308}
{"radical": "C#CCC[N]OC(C)=O", "anion": "C#CCC[N-]OC(C)=O", "electron_affinity_kj_per_mol": 152}
{"radical": "C#CCCNOC([CH2])=O", "anion": "C#CCCNOC([CH2-])=O", "electron_affinity_kj_per_mol": 210}
{"radical": "C=C(C)C[N]OC(C)=O", "anion": "C=C(C)C[N-]OC(C)=O", "electron_affinity_kj_per_mol": 142}
{"radical": "[CH2]C(=O)ONCC(=C)C", "anion": "C=C(C)CNOC([CH2-])=O", "electron_affinity_kj_per_mol": 199}
{"radical": "C=CCC[N]OC(C)=O", "anion": "C=CCC[N-]OC(C)=O", "electron_affinity_kj_per_mol": 135}
{"radical": "[CH2]C(=O)ONCCC=C", "anion": "C=CCCNOC([CH2-])=O", "electron_affinity_kj_per_mol": 204}
{"radical": "C=CC[N]OC(C)=O", "anion": "C=CC[N-]OC(C)=O", "electron_affinity_kj_per_mol": 140}
{"radical": "[CH2]C(=O)ONCC=C", "anion": "C=CCNOC([CH2-])=O", "electron_affinity_kj_per_mol": 196}
{"radical": "CC#CC[N]OC(C)=O", "anion": "CC#CC[N-]OC(C)=O", "electron_affinity_kj_per_mol": 142}
{"radical": "[CH2]C(=O)ONCC#CC", "anion": "[CH2-]C(=O)ONCC#CC", "electron_affinity_kj_per_mol": 199}
{"radical": "[CH2]C(=O)ONCB(O)O", "anion": "[CH2-]C(=O)ONCB(O)O", "electron_affinity_kj_per_mol": 230}
{"radical": "CC(=O)O[N]CB(O)O", "anion": "CC(=O)O[N-]CB(O)O", "electron_affinity_kj_per_mol": 135}
{"radical": "CC(=O)ONCB([O])O", "anion": "CC(=O)ONCB([O-])O", "electron_affinity_kj_per_mol": 333}
{"radical": "[CH2]C(=O)ONCBr", "anion": "[CH2-]C(=O)ONCBr", "electron_affinity_kj_per_mol": 210}
{"radical": "[CH2]C(=O)ONCC(C)C", "anion": "[CH2-]C(=O)ONCC(C)C", "electron_affinity_kj_per_mol": 195}
{"radical": "CC(=O)O[N]CC(C)C", "anion": "CC(=O)O[N-]CC(C)C", "electron_affinity_kj_per_mol": 130}
{"radical": "[CH2]C(=O)ONCC(N)=O", "anion": "[CH2-]C(=O)ONCC(N)=O", "electron_affinity_kj_per_mol": 231}
{"radical": "CC(=O)O[N]CC(N)=O", "anion": "CC(=O)O[N-]CC(N)=O", "electron_affinity_kj_per_mol": 177}
{"radical": "CC(=O)ONCC([NH])=O", "anion": "CC(=O)ONCC([NH-])=O", "electron_affinity_kj_per_mol": 312}
{"radical": "[CH2]C(=O)ONCC1CC1", "anion": "[CH2-]C(=O)ONCC1CC1", "electron_affinity_kj_per_mol": 198}
{"radical": "CC(=O)O[N]CC1CC1", "anion": "CC(=O)O[N-]CC1CC1", "electron_affinity_kj_per_mol": 129}